Electron affinities of radicals (calculated, gas phase, 298.15 K, ±0.5 kcal/mol):

radical             anion                electron affinity (kcal/mol)
[CH2]C(=O)NCC=CCBr  [CH2-]C(=O)NCC=CCBr  42.5
CC(=O)[N]CC=CCBr    CC(=O)[N-]CC=CCBr    70.3